## Tautomeric equilibria (calculated, isolated molecules, 298.15 K, from a machine-learned potential, ±0.4 kcal/mol)

tautomer A	tautomer B	ΔH (A to B) (kcal/mol)	ΔG (A to B) (kcal/mol)	B at equilibrium (%)
C=CC(C=O)P(C)C	C=CC(=CO)P(C)C	3.4	3.8	<1